**Calculated electron affinities of radicals (gas phase, 298.15 K, from a machine-learned potential, ±0.6 kcal/mol)**

| radical | anion | electron affinity (kcal/mol) |
| --- | --- | --- |
| [CH2]S(=O)(=O)c1cc(S(C)(=O)=O)c(O)o1 | [CH2-]S(=O)(=O)c1cc(S(C)(=O)=O)c(O)o1 | 65.1 |
| [CH2]S(=O)(=O)c1cc(S(C)(=O)=O)oc1O | [CH2-]S(=O)(=O)c1cc(S(C)(=O)=O)oc1O | 69.6 |
| CS(=O)(=O)c1cc(S(C)(=O)=O)c([O])o1 | CS(=O)(=O)c1cc(S(C)(=O)=O)c([O-])o1 | 84.8 |
| [CH2]S(=O)(=O)c1coc(O)c1 | [CH2-]S(=O)(=O)c1coc(O)c1 | 55.0 |
| CS(=O)(=O)c1coc([O])c1 | CS(=O)(=O)c1coc([O-])c1 | 60.9 |
| [CH2]S(=O)(=O)c1oc(C(F)(F)F)cc1C1CC1 | [CH2-]S(=O)(=O)c1oc(C(F)(F)F)cc1C1CC1 | 63.4 |
| [CH2]S(=O)(=O)c1oc(CN)cc1F | [CH2-]S(=O)(=O)c1oc(CN)cc1F | 59.7 |
| CS(=O)(=O)c1oc(C[NH])cc1F | CS(=O)(=O)c1oc(C[NH-])cc1F | 39.3 |
| [CH2]S(=O)(=O)c1oc(N)cc1C(N)=O | [CH2-]S(=O)(=O)c1oc(N)cc1C(N)=O | 64.1 |
| CS(=O)(=O)c1oc([NH])cc1C(N)=O | CS(=O)(=O)c1oc([NH-])cc1C(N)=O | 61.0 |
| CS(=O)(=O)c1oc(N)cc1C([NH])=O | CS(=O)(=O)c1oc(N)cc1C([NH-])=O | 79.1 |
| CSc1cc(C([NH])=O)c(C)o1 | CSc1cc(C([NH-])=O)c(C)o1 | 72.0 |